## Bond lengths and angles of NC(=O)O[C@H](Cc1ccc(F)cc1C(=O)Oc1nncs1)C(F)F (calculated, gas phase, atoms numbered as in the SMILES, hydrogens last)

bond: length (Å)
N1-C2: 1.345
C2=O3: 1.205
C2-O4: 1.375
O4-C5: 1.418
C5-C6: 1.524
C6-C7: 1.506
C7:C8: 1.397
C8:C9: 1.387
C9:C10: 1.382
C10-F11: 1.339
C10:C12: 1.377
C12:C13: 1.398
C13-C14: 1.486
C14=O15: 1.193
C14-O16: 1.390
O16-C17: 1.353
C17:N18: 1.294
N18:N19: 1.370
N19:C20: 1.298
C20:S21: 1.719
C5-C22: 1.515
C22-F23: 1.360
C22-F24: 1.350
C13:C7: 1.405
S21:C17: 1.722

angle: value (degrees)
N1-C2-O3: 127.6
N1-C2-O4: 108.6
O3-C2-O4: 123.9
C2-O4-C5: 116.9
O4-C5-C6: 108.3
O4-C5-C22: 106.8
C6-C5-C22: 111.0
C5-C6-C7: 111.6
C6-C7-C8: 117.2
C6-C7-C13: 125.2
C8-C7-C13: 117.4
C7-C8-C9: 122.5
C8-C9-C10: 118.2
C9-C10-F11: 119.2